Computed positions (bohr) and forces (hartree/bohr, ±0.00018), distorted molecules. Atoms in the order of the SMILES, hydrogens last

CC/C(=N\C[C@@H]1CO1)OC:

Energy above the relaxed shape: 0.0097 hartree

23
positions, forces
C -3.678 0.280 -3.718 0.0003 0.0004 -0.0002
C -1.101 1.172 -2.767 0.0001 -0.0001 -0.0001
C -0.983 1.121 0.069 -0.0004 -0.0003 -0.0003
N -0.301 -0.647 1.540 0.0002 -0.0001 0.0002
C 0.625 -2.973 0.445 -0.0010 -0.0012 -0.0031
C 3.461 -2.994 0.171 0.0064 0.0212 0.0120
C 5.030 -1.154 1.660 0.0529 -0.0858 -0.0746
O 4.567 -0.868 -1.069 -0.0043 0.0020 0.0158
O -1.852 3.316 1.032 0.0001 0.0002 -0.0004
C -1.955 3.457 3.717 -0.0002 -0.0006 0.0006
H -3.764 0.382 -5.771 0.0000 0.0000 0.0001
H -5.181 1.455 -2.950 -0.0001 0.0001 0.0001
H -4.042 -1.666 -3.156 -0.0001 -0.0004 0.0001
H -0.762 3.110 -3.366 0.0000 0.0001 0.0000
H 0.414 0.019 -3.537 0.0000 -0.0001 0.0001
H -0.205 -3.401 -1.402 -0.0005 0.0000 0.0003
H 0.112 -4.523 1.705 0.0001 0.0000 0.0001
H 4.246 -4.793 -0.424 0.0023 0.0006 0.0037
H 7.025 -1.809 1.967 -0.0231 0.0129 0.0033
H 4.235 0.101 2.811 -0.0325 0.0503 0.0426
H -2.728 5.307 4.138 -0.0001 0.0002 0.0000
H -3.155 1.969 4.476 0.0002 0.0004 -0.0002
H -0.076 3.255 4.525 0.0000 0.0001 0.0000

Bond to hydrogen, length, relaxed length, force on H away from its neighbour:
C1–H11 2.057 2.057 -0.0001
C1–H12 2.057 2.057 0.0002
C1–H13 2.058 2.058 0.0004
C2–H14 2.057 2.057 0.0001
C2–H15 2.054 2.054 0.0000
C5–H16 2.070 2.070 -0.0001
C5–H17 2.062 2.062 0.0000
C6–H18 2.051 2.051 -0.0007
C7–H19 2.122 2.044 -0.0252
C7–H20 1.879 2.043 0.0734
C10–H21 2.049 2.049 0.0002
C10–H22 2.057 2.057 -0.0005
C10–H23 2.055 2.055 0.0000

C=CCCC(=O)Cc1ccc(N)cc1:

Energy above the relaxed shape: 0.0203 hartree

29
positions, forces
C 3.730 -1.978 3.896 -0.0075 0.0043 -0.0355
C 3.177 -2.405 1.395 0.0157 -0.0058 0.0552
C 2.389 -4.909 0.389 -0.0265 -0.0081 0.0654
C -0.220 -4.744 -0.716 -0.0245 -0.0196 -0.0144
C -0.249 -3.265 -3.190 -0.0066 0.0110 0.0280
O 1.455 -3.318 -4.669 0.0242 -0.0101 -0.0186
C -2.348 -1.438 -3.541 -0.0622 -0.0164 -0.0108
C -2.014 0.872 -1.962 0.0117 0.0026 0.0008
C -0.067 2.575 -2.593 0.0030 -0.0038 -0.0194
C 0.462 4.664 -1.140 -0.0253 -0.0191 0.0277
C -0.864 5.060 1.166 -0.0060 -0.0229 -0.0310
N -0.233 7.032 2.696 -0.0094 0.0152 0.0271
C -2.781 3.369 1.814 -0.0101 -0.0129 -0.0010
C -3.357 1.265 0.244 0.0022 0.0111 0.0192
H 4.335 -0.112 4.541 -0.0036 -0.0068 -0.0031
H 3.536 -3.437 5.312 0.0013 -0.0023 -0.0013
H 3.325 -0.877 0.117 0.0019 0.0147 -0.0136
H 3.660 -5.648 -0.875 0.0305 -0.0131 -0.0369
H 2.380 -6.326 2.026 -0.0018 0.0194 -0.0197
H -1.621 -3.956 0.645 0.0114 -0.0045 -0.0100
H -0.918 -6.680 -1.281 0.0054 0.0161 0.0078
H -2.581 -1.007 -5.557 0.0078 0.0022 0.0044
H -4.244 -2.405 -3.039 0.0286 0.0139 -0.0020
H 1.043 2.238 -4.347 -0.0097 0.0020 0.0153
H 1.948 5.883 -1.573 0.0216 0.0184 -0.0101
H -1.687 7.567 3.827 0.0071 -0.0014 -0.0008
H 0.473 8.546 1.832 0.0062 0.0066 -0.0068
H -3.865 3.635 3.575 0.0078 -0.0008 -0.0105
H -4.787 -0.112 0.874 0.0067 0.0099 -0.0054

Bond to hydrogen, length, relaxed length, force on H away from its neighbour:
C1–H15 2.065 2.043 -0.0082
C1–H16 2.042 2.046 0.0006
C2–H17 1.997 2.052 0.0201
C3–H18 1.939 2.061 0.0490
C3–H19 2.165 2.061 -0.0276
C4–H20 2.106 2.060 -0.0157
C4–H21 2.134 2.069 -0.0184
C7–H22 2.075 2.057 -0.0047
C7–H23 2.187 2.061 -0.0314
C9–H24 2.103 2.045 -0.0182
C10–H25 1.970 2.045 0.0299
N12–H26 1.918 1.901 -0.0062
N12–H27 1.881 1.904 0.0108
C13–H28 2.085 2.046 -0.0130
C14–H29 2.083 2.047 -0.0128